**Conformers, calculated (isolated molecules, atoms numbered as in the SMILES, hydrogens last, ±0.1 kcal/mol)**

**COC(=O)C=C=CN(C)C**

conformer	shape	energy above the lowest (kcal/mol)
1	C1-O2-C3-O4 -1°; O2-C3-C5-C6 -2°; C6-C7-N8-C9 139°	0.00
2	C1-O2-C3-O4 -1°; O2-C3-C5-C6 -2°; C6-C7-N8-C9 -141°	0.11
3	C1-O2-C3-O4 0°; O2-C3-C5-C6 -180°; C6-C7-N8-C9 -141°	0.14

**CC(C)CN(C)C(=O)CBr**

conformer	shape	energy above the lowest (kcal/mol)
1	C1-C2-C4-N5 -58°; C2-C4-N5-C6 -68°; C4-N5-C7-O8 5°; N5-C7-C9-Br10 74°	0.00
2	C1-C2-C4-N5 176°; C2-C4-N5-C6 -67°; C4-N5-C7-O8 -172°; N5-C7-C9-Br10 71°	0.15
3	C1-C2-C4-N5 -174°; C2-C4-N5-C6 82°; C4-N5-C7-O8 6°; N5-C7-C9-Br10 72°	0.54
4	C1-C2-C4-N5 60°; C2-C4-N5-C6 -98°; C4-N5-C7-O8 -1°; N5-C7-C9-Br10 -81°	1.00
5	C1-C2-C4-N5 -58°; C2-C4-N5-C6 100°; C4-N5-C7-O8 -177°; N5-C7-C9-Br10 -85°	1.12

**COCCCCC(=O)OC**

conformer	shape	energy above the lowest (kcal/mol)
1	C1-O2-C3-C4 179°; O2-C3-C4-C5 179°; C3-C4-C5-C6 179°; C4-C5-C6-C7 -69°; C5-C6-C7-O8 -23°	0.00
2	C1-O2-C3-C4 65°; O2-C3-C4-C5 54°; C3-C4-C5-C6 -176°; C4-C5-C6-C7 69°; C5-C6-C7-O8 10°	0.04
3	C1-O2-C3-C4 180°; O2-C3-C4-C5 -76°; C3-C4-C5-C6 56°; C4-C5-C6-C7 60°; C5-C6-C7-O8 20°	0.07
4	C1-O2-C3-C4 -180°; O2-C3-C4-C5 -63°; C3-C4-C5-C6 179°; C4-C5-C6-C7 59°; C5-C6-C7-O8 -117°	0.14
5	C1-O2-C3-C4 -178°; O2-C3-C4-C5 64°; C3-C4-C5-C6 178°; C4-C5-C6-C7 60°; C5-C6-C7-O8 -111°	0.32